Computed enthalpies of isomers of C10H9NS2 (gas phase, 298.15 K, ±0.2 kcal/mol)

isomer: enthalpy above the lowest of these (kcal/mol)
C=C[C@H](C#N)S/C=C\c1cccs1: 0.1
C=C[C@H](C#N)S/C=C/c1cccs1: 0.0